Reaction enthalpies from bond strengths (calculated, gas phase, 298.15 K, bond dissociation enthalpies in kJ/mol, from a machine-learned potential, ±2 kJ/mol):

COC(=O)N1CCC(O)CC1 + OO -> COO + O=C(O)N1CCC(O)CC1: ΔH -16 kJ/mol
  broken: O-C in COC(=O)N1CCC(O)CC1 408, O-O in OO 210
  formed: O-O in COO 184, C-O in O=C(O)N1CCC(O)CC1 450